A distorted molecule, calculated positions (Å) and forces (meV/Å, ±9). Atoms in the order of the SMILES, hydrogens last

O=COCc1ccco1:

Energy above the relaxed shape: 1089 meV

O1: at (1.877, 0.115, -1.973); force (-809, 1682, 826)
C2: at (1.778, 1.214, -1.505); force (-1657, 553, 715)
O3: at (0.438, 1.880, -0.930); force (6373, -1361, -2082)
C4: at (-0.507, 0.904, -1.073); force (-2641, -19, 578)
C5: at (-0.553, -0.027, 0.073); force (-97, -197, 66)
C6: at (-0.110, -1.296, 0.259); force (-9, 17, 11)
C7: at (-0.431, -1.639, 1.610); force (4, -24, 58)
C8: at (-1.041, -0.549, 2.137); force (6, -25, 38)
O9: at (-1.127, 0.446, 1.219); force (37, -54, -70)
H10: at (2.600, 1.928, -1.409); force (-356, 157, 133)
H11: at (-0.498, 0.349, -2.007); force (265, 92, -129)
H12: at (-1.351, 1.586, -1.044); force (-1107, -790, -145)
H13: at (0.396, -1.895, -0.477); force (-14, -21, 0)
H14: at (-0.234, -2.566, 2.118); force (-3, -3, 7)
H15: at (-1.458, -0.334, 3.103); force (9, -6, -5)

Bond to hydrogen, length, relaxed length, force on H away from its neighbour:
C2–H10 1.093 1.093 -153
C4–H11 1.086 1.086 66
C4–H12 1.085 1.085 361
C6–H13 1.075 1.075 5
C7–H14 1.075 1.075 5
C8–H15 1.074 1.074 -9